Calculated electron affinities of radicals (gas phase, 298.15 K, ±0.5 kcal/mol):

radical	anion	electron affinity (kcal/mol)
[CH2]C(=O)CC1CCC=CC1CF	[CH2-]C(=O)CC1CCC=CC1CF	47.9
CC(=O)[CH]C1CCC=CC1CF	CC(=O)[CH-]C1CCC=CC1CF	48.4
COC([N]C(=O)c1ccccc1)C(C)C	COC([N-]C(=O)c1ccccc1)C(C)C	72.5
[NH]C(=O)c1coc(C=O)n1	[NH-]C(=O)c1coc(C=O)n1	78.6